## Deprotonation enthalpies (calculated, gas phase, 298.15 K, machine-learned potential, ±2 kJ/mol)

### NCC1(F)CCCCC1

{"ion_formed": "[NH-]CC1(F)CCCCC1", "atom": "N", "deprotonation_enthalpy_kj_per_mol": 1630.3}

### C=C(COC=CC(N)=O)C(C)(C)C

{"ion_formed": "C=C(COC=CC([NH-])=O)C(C)(C)C", "atom": "N", "deprotonation_enthalpy_kj_per_mol": 1498.6}

### CC(=O)C1CCCC(CN)O1

{"ion_formed": "[CH2-]C(=O)C1CCCC(CN)O1", "atom": "C", "deprotonation_enthalpy_kj_per_mol": 1514.6}
{"ion_formed": "CC(=O)[C-]1CCCC(CN)O1", "atom": "C", "deprotonation_enthalpy_kj_per_mol": 1524.9}
{"ion_formed": "CC(=O)C1CCCC(C[NH-])O1", "atom": "N", "deprotonation_enthalpy_kj_per_mol": 1628.8}

### CS(=O)(=O)OCC=O

{"ion_formed": "CS(=O)(=O)O[CH-]C=O", "atom": "C", "deprotonation_enthalpy_kj_per_mol": 1435.9}
{"ion_formed": "[CH2-]S(=O)(=O)OCC=O", "atom": "C", "deprotonation_enthalpy_kj_per_mol": 1485.4}